## Bond dissociation enthalpies of CSCC=CCN(C)C (computed, isolated molecules, 298.15 K, ±0.5 kcal/mol)

bond	radicals formed	bond dissociation enthalpy (kcal/mol)
C-H	CSC[C]=CCN(C)C + [H]	109.9
C-H	CSCC=[C]CN(C)C + [H]	109.8
C-C	[CH2]SC + [CH]=CCN(C)C	94.7
C-H	[CH2]SCC=CCN(C)C + [H]	93.7
C-C	[CH]=CCSC + [CH2]N(C)C	93.5
C-H	[CH2]N(C)CC=CCSC + [H]	92.6
C-H	CSCC=C[CH]N(C)C + [H]	83.3
C-H	CS[CH]C=CCN(C)C + [H]	82.7
C-N	C[N]CC=CCSC + [CH3]	79.5
C-S	[CH3] + CN(C)CC=CC[S]	74.7
C-N	[CH2]C=CCSC + C[N]C	65.0
C-S	C[S] + [CH2]C=CCN(C)C	59.5